## Bond strengths (computed, isolated molecules, 298.15 K, machine-learned potential, ±2 kJ/mol)

### O=[N+]([O-])c1cocc1C1CC1

{"bond": "C-N", "radicals_formed": "O=[N+][O-] + [c]1cocc1C1CC1", "bond_dissociation_enthalpy_kj_per_mol": 322.5}
{"bond": "C-H", "radicals_formed": "O=[N+]([O-])c1cocc1[C]1CC1 + [H] (hydrogen atom)", "bond_dissociation_enthalpy_kj_per_mol": 418.5}
{"bond": "C-H", "radicals_formed": "O=[N+]([O-])c1cocc1C1[CH]C1 + [H] (hydrogen atom)", "bond_dissociation_enthalpy_kj_per_mol": 455.2}
{"bond": "C-H", "radicals_formed": "O=[N+]([O-])c1co[c]c1C1CC1 + [H] (hydrogen atom)", "bond_dissociation_enthalpy_kj_per_mol": 505.2}
{"bond": "C-H", "radicals_formed": "O=[N+]([O-])c1[c]occ1C1CC1 + [H] (hydrogen atom)", "bond_dissociation_enthalpy_kj_per_mol": 509.8}
{"bond": "C-C", "radicals_formed": "O=[N+]([O-])c1[c]coc1 + [CH]1CC1", "bond_dissociation_enthalpy_kj_per_mol": 510.8}

### CS(=O)(=O)C1CCN(c2ccccc2)C(=O)C1

{"bond": "C-S", "radicals_formed": "C[S](=O)=O + O=C1C[CH]CCN1c1ccccc1", "bond_dissociation_enthalpy_kj_per_mol": 290.3}
{"bond": "C-S", "radicals_formed": "[CH3] (methyl radical) + O=C1CC([S](=O)=O)CCN1c1ccccc1", "bond_dissociation_enthalpy_kj_per_mol": 299.7}
{"bond": "C-H", "radicals_formed": "CS(=O)(=O)C1C[CH]N(c2ccccc2)C(=O)C1 + [H] (hydrogen atom)", "bond_dissociation_enthalpy_kj_per_mol": 381.5}
{"bond": "C-H", "radicals_formed": "CS(=O)(=O)C1[CH]C(=O)N(c2ccccc2)CC1 + [H] (hydrogen atom)", "bond_dissociation_enthalpy_kj_per_mol": 389.3}
{"bond": "C-H", "radicals_formed": "CS(=O)(=O)[C]1CCN(c2ccccc2)C(=O)C1 + [H] (hydrogen atom)", "bond_dissociation_enthalpy_kj_per_mol": 401.4}
{"bond": "C-H", "radicals_formed": "CS(=O)(=O)C1[CH]CN(c2ccccc2)C(=O)C1 + [H] (hydrogen atom)", "bond_dissociation_enthalpy_kj_per_mol": 407.2}
{"bond": "C-H", "radicals_formed": "[CH2]S(=O)(=O)C1CCN(c2ccccc2)C(=O)C1 + [H] (hydrogen atom)", "bond_dissociation_enthalpy_kj_per_mol": 438.0}
{"bond": "C-N", "radicals_formed": "CS(=O)(=O)C1CC[N]C(=O)C1 + [c]1ccccc1 (phenyl radical)", "bond_dissociation_enthalpy_kj_per_mol": 438.3}
{"bond": "C-H", "radicals_formed": "CS(=O)(=O)C1CCN(c2[c]cccc2)C(=O)C1 + [H] (hydrogen atom)", "bond_dissociation_enthalpy_kj_per_mol": 469.0}
{"bond": "C-H", "radicals_formed": "CS(=O)(=O)C1CCN(c2c[c]ccc2)C(=O)C1 + [H] (hydrogen atom)", "bond_dissociation_enthalpy_kj_per_mol": 471.5}
{"bond": "C-H", "radicals_formed": "CS(=O)(=O)C1CCN(c2cc[c]cc2)C(=O)C1 + [H] (hydrogen atom)", "bond_dissociation_enthalpy_kj_per_mol": 474.1}